## Conformers (calculated, isolated molecules, atoms numbered as in the SMILES, hydrogens last, ±0.1 kcal/mol)

### CC/C=C/OS(C)(=O)=O

conformer: shape | relative energy (kcal/mol)
1: C1-C2-C3-C4 2°; C3-C4-O5-S6 143°; C4-O5-S6-C7 -80° | 0.00
2: C1-C2-C3-C4 -119°; C3-C4-O5-S6 140°; C4-O5-S6-C7 166° | 0.99
3: C1-C2-C3-C4 -2°; C3-C4-O5-S6 -141°; C4-O5-S6-C7 -164° | 1.12
4: C1-C2-C3-C4 0°; C3-C4-O5-S6 -180°; C4-O5-S6-C7 -180° | 1.46

### CC/C=C\OS(C)(=O)=O

1: C1-C2-C3-C4 -117°; C3-C4-O5-S6 143°; C4-O5-S6-C7 -78° | 0.00
2: C1-C2-C3-C4 -123°; C3-C4-O5-S6 144°; C4-O5-S6-C7 -79° | 0.01
3: C1-C2-C3-C4 -111°; C3-C4-O5-S6 -145°; C4-O5-S6-C7 79° | 0.01
4: C1-C2-C3-C4 -120°; C3-C4-O5-S6 143°; C4-O5-S6-C7 164° | 1.10
5: C1-C2-C3-C4 124°; C3-C4-O5-S6 -147°; C4-O5-S6-C7 -158° | 1.12

### CC/C=C/SC

1: C1-C2-C3-C4 -121°; C3-C4-S5-C6 -140° | 0.00
2: C1-C2-C3-C4 -117°; C3-C4-S5-C6 138° | 0.04
3: C1-C2-C3-C4 -119°; C3-C4-S5-C6 -178° | 0.55
4: C1-C2-C3-C4 0°; C3-C4-S5-C6 -179° | 0.69

### CC/C=C\SC

1: C1-C2-C3-C4 -132°; C3-C4-S5-C6 160° | 0.00
2: C1-C2-C3-C4 -113°; C3-C4-S5-C6 -178° | 0.17

### CC/C=C/[SiH3]

conformer: shape; relative energy (kcal/mol)
1: C1-C2-C3-C4 0°; 0.00
2: C1-C2-C3-C4 -118°; 0.11

### CC/C=C/c1ccc(C#N)cc1

conformer: shape | relative energy (kcal/mol)
1: C1-C2-C3-C4 -119°; C3-C4-C5-C6 -11° | 0.00
2: C1-C2-C3-C4 0°; C3-C4-C5-C6 168° | 0.11